Reaction energies, calculated (gas phase, 298.15 K, ±0.03 eV)

reaction: type, ΔH (eV), ΔG (eV), log10 K
- CCn1cc(N)nn1 + O[N+](=O)[O-] = CCn1nnc(N)c1[N+](=O)[O-] + O: nitration of the aromatic ring with nitric acid, -1.272, -1.175, 19.9
- CCn1ccc(C)c1 + C = CC + Cc1ccn(C)c1: exchange of groups with methane, 0.202, 0.156, -2.6
- CCn1ccc(C)c1 + O[N+](=O)[O-] = CCn1ccc(C)c1[N+](=O)[O-] + O: nitration of the aromatic ring with nitric acid, -1.343, -1.233, 20.8
- CCn1ccc(S)n1 + ClCl = Sc1ccn(CCCl)n1 + Cl: chlorination of a saturated carbon, -1.206, -1.169, 19.8
- CCn1ccc(S)n1 + ClCl = CC(Cl)n1ccc(S)n1 + Cl: chlorination of a saturated carbon, -1.274, -1.232, 20.8